Computed bond lengths and angles of NS(=O)(=O)[C@@H]1CC[C@@H]1NC(=O)[C@@H]1CCCc2ccccc21 (isolated molecules, atoms numbered as in the SMILES, hydrogens last)

| bond | length (Å) |
| --- | --- |
| N1-S2 | 1.631 |
| S2=O3 | 1.429 |
| S2=O4 | 1.431 |
| S2-C5 | 1.778 |
| C5-C6 | 1.549 |
| C6-C7 | 1.544 |
| C7-C8 | 1.535 |
| C8-N9 | 1.438 |
| N9-C10 | 1.343 |
| C10=O11 | 1.231 |
| C10-C12 | 1.528 |
| C12-C13 | 1.530 |
| C13-C14 | 1.522 |
| C14-C15 | 1.522 |
| C15-C16 | 1.510 |
| C16:C17 | 1.397 |
| C17:C18 | 1.387 |
| C18:C19 | 1.392 |
| C19:C20 | 1.387 |
| C20:C21 | 1.400 |
| C8-C5 | 1.565 |
| C21-C12 | 1.512 |
| C21:C16 | 1.399 |

| angle | value (degrees) |
| --- | --- |
| N1-S2-O3 | 106.1 |
| N1-S2-O4 | 108.3 |
| N1-S2-C5 | 106.4 |
| O3-S2-O4 | 120.4 |
| O3-S2-C5 | 107.4 |
| O4-S2-C5 | 107.5 |
| S2-C5-C6 | 112.1 |
| S2-C5-C8 | 118.4 |
| C6-C5-C8 | 88.0 |
| C5-C6-C7 | 89.7 |
| C6-C7-C8 | 89.3 |
| C7-C8-N9 | 115.0 |
| C7-C8-C5 | 89.4 |
| N9-C8-C5 | 122.6 |